Enthalpies of homolysis (calculated, isolated molecules, 298.15 K, some bonds left out, ±2 kJ/mol)

COC(=O)c1nc(C#N)co1

bond	radicals formed	enthalpy of homolysis (kJ/mol)
C-O	methyl radical, [CH3] + N#Cc1coc(C([O])=O)n1	381.2
C-H	[CH2]OC(=O)c1nc(C#N)co1 + hydrogen atom, [H]	417.9
C-O	methoxy radical, C[O] + N#Cc1coc([C]=O)n1	425.2
C-C	CO[C]=O + N#Cc1co[c]n1	457.2
C-H	COC(=O)c1nc(C#N)[c]o1 + hydrogen atom, [H]	514.1
C-C	COC(=O)c1n[c]co1 + [C]#N	570.3

CC(=O)OC1CCN(CO)C1

bond	radicals formed	enthalpy of homolysis (kJ/mol)
C-N	CC(=O)OC1CC[N]C1 + [CH2]O	331.0
C-O	CC([O])=O + OCN1C[CH]CC1	370.3
C-H	CC(=O)OC1[CH]N(CO)CC1 + hydrogen atom, [H]	376.0
C-O	[CH2]N1CCC(OC(C)=O)C1 + hydroxyl radical, [OH]	376.2
C-H	CC(=O)OC1C[CH]N(CO)C1 + hydrogen atom, [H]	384.3
C-H	CC(=O)OC1CCN([CH]O)C1 + hydrogen atom, [H]	391.7
C-C	methyl radical, [CH3] + O=[C]OC1CCN(CO)C1	395.0
C-O	acetyl radical, C[C]=O + [O]C1CCN(CO)C1	400.0
C-H	CC(=O)OC1[CH]CN(CO)C1 + hydrogen atom, [H]	409.9
C-H	[CH2]C(=O)OC1CCN(CO)C1 + hydrogen atom, [H]	412.3
C-H	CC(=O)O[C]1CCN(CO)C1 + hydrogen atom, [H]	413.0
O-H	CC(=O)OC1CCN(C[O])C1 + hydrogen atom, [H]	439.4

C#CCNC(=O)CCc1ccccc1

bond	radicals formed	enthalpy of homolysis (kJ/mol)
C-C	C#CCNC([CH2])=O + benzyl radical, [CH2]c1ccccc1	316.0
C-H	C#C[CH]NC(=O)CCc1ccccc1 + hydrogen atom, [H]	345.0
C-N	C#C[CH2] + [NH]C(=O)CCc1ccccc1	349.1
C-H	C#CCNC(=O)C[CH]c1ccccc1 + hydrogen atom, [H]	370.1
C-C	C#CCN[C]=O + [CH2]Cc1ccccc1	376.6
C-H	C#CCNC(=O)[CH]Cc1ccccc1 + hydrogen atom, [H]	401.2
C-N	C#CC[NH] + O=[C]CCc1ccccc1	408.5
C-C	C#CCNC(=O)C[CH2] + phenyl radical, [c]1ccccc1	435.5
N-H	C#CC[N]C(=O)CCc1ccccc1 + hydrogen atom, [H]	452.5
C-H	C#CCNC(=O)CCc1[c]cccc1 + hydrogen atom, [H]	470.1
C-H	C#CCNC(=O)CCc1c[c]ccc1 + hydrogen atom, [H]	471.0
C-H	C#CCNC(=O)CCc1cc[c]cc1 + hydrogen atom, [H]	472.5
C-C	[C]#C + [CH2]NC(=O)CCc1ccccc1	487.6
C-H	[C]#CCNC(=O)CCc1ccccc1 + hydrogen atom, [H]	557.9

ONCc1nnno1

bond	radicals formed	enthalpy of homolysis (kJ/mol)
C-N	[NH]O + [CH2]c1nnno1	253.3
N-O	hydroxyl radical, [OH] + [NH]Cc1nnno1	266.5
O-H	[O]NCc1nnno1 + hydrogen atom, [H]	324.9
N-H	O[N]Cc1nnno1 + hydrogen atom, [H]	346.1
C-H	ON[CH]c1nnno1 + hydrogen atom, [H]	353.1

COc1ccc(-c2cccc(CN(C)C)c2)cc1

bond	radicals formed	enthalpy of homolysis (kJ/mol)
C-O	methyl radical, [CH3] + CN(C)Cc1cccc(-c2ccc([O])cc2)c1	262.2
C-N	[CH2]c1cccc(-c2ccc(OC)cc2)c1 + C[N]C	284.8
C-N	C[N]Cc1cccc(-c2ccc(OC)cc2)c1 + methyl radical, [CH3]	332.6
C-H	COc1ccc(-c2cccc([CH]N(C)C)c2)cc1 + hydrogen atom, [H]	353.4
C-H	[CH2]N(C)Cc1cccc(-c2ccc(OC)cc2)c1 + hydrogen atom, [H]	387.1
C-C	COc1ccc(-c2c[c]ccc2)cc1 + [CH2]N(C)C	398.0
C-H	[CH2]Oc1ccc(-c2cccc(CN(C)C)c2)cc1 + hydrogen atom, [H]	408.3
C-O	methoxy radical, C[O] + CN(C)Cc1cccc(-c2cc[c]cc2)c1	426.3
C-H	COc1c[c]c(-c2cccc(CN(C)C)c2)cc1 + hydrogen atom, [H]	469.4
C-H	COc1[c]cc(-c2cccc(CN(C)C)c2)cc1 + hydrogen atom, [H]	470.3
C-H	COc1ccc(-c2c[c]cc(CN(C)C)c2)cc1 + hydrogen atom, [H]	470.5
C-H	COc1ccc(-c2[c]ccc(CN(C)C)c2)cc1 + hydrogen atom, [H]	470.7
C-H	COc1ccc(-c2cc[c]c(CN(C)C)c2)cc1 + hydrogen atom, [H]	472.8
C-H	COc1ccc(-c2[c]c(CN(C)C)ccc2)cc1 + hydrogen atom, [H]	473.2
C-C	COc1cc[c]cc1 + CN(C)Cc1c[c]ccc1	497.6